**Calculated tautomeric equilibria (isolated molecules, 298.15 K, machine-learned potential, ±0.4 kcal/mol)**

tautomer A: tautomer B, ΔH (A to B) (kcal/mol), ΔG (A to B) (kcal/mol)
- CC(O)=CC=CCO: CC(=O)CC=CCO, -6.0, -5.4
- C=C(O)CC=CCO: CC(=O)CC=CCO, -11.2, -12.1
- C=C(O)C=CCCO: CC(=O)CC=CCO, -9.0, -9.3
- CC(=O)C=CCCO: CC(=O)CC=CCO, 2.1, 1.8